# Conformers (computed, gas phase, atoms numbered as in the SMILES, hydrogens last, machine-learned potential, ±0.1 kcal/mol)

## C=C[C@@H](O/C=C\CF)C(C)=O

| conformer | shape | energy above the lowest (kcal/mol) |
| --- | --- | --- |
| 1 | C1-C2-C3-O4 -3°; C2-C3-O4-C5 -166°; C3-O4-C5-C6 -155°; C5-C6-C7-F8 120°; C2-C3-C9-C10 -94° | 0.00 |
| 2 | C1-C2-C3-O4 -4°; C2-C3-O4-C5 -81°; C3-O4-C5-C6 173°; C5-C6-C7-F8 111°; C2-C3-C9-C10 -106° | 0.55 |
| 3 | C1-C2-C3-O4 139°; C2-C3-O4-C5 -170°; C3-O4-C5-C6 -155°; C5-C6-C7-F8 116°; C2-C3-C9-C10 -83° | 1.18 |
| 4 | C1-C2-C3-O4 133°; C2-C3-O4-C5 -70°; C3-O4-C5-C6 -173°; C5-C6-C7-F8 120°; C2-C3-C9-C10 -92° | 1.79 |

## O=C(O)CC(=O)CC(=O)CO

| conformer | shape | energy above the lowest (kcal/mol) |
| --- | --- | --- |
| 1 | O1-C2-O3-H12 -1°; O1-C2-C4-C5 -13°; C2-C4-C5-O6 -139°; C4-C5-C7-C8 35°; C5-C7-C8-O9 28°; hydrogen bond O11-H···O9 2.05 Å | 0.00 |
| 2 | O1-C2-O3-H12 0°; O1-C2-C4-C5 -14°; C2-C4-C5-O6 -112°; C4-C5-C7-C8 74°; C5-C7-C8-O9 -68°; hydrogen bond O11-H···O9 2.06 Å | 0.74 |
| 3 | O1-C2-O3-H12 1°; O1-C2-C4-C5 28°; C2-C4-C5-O6 134°; C4-C5-C7-C8 -32°; C5-C7-C8-O9 -38°; hydrogen bond O11-H···O1 2.10 Å | 1.09 |
| 4 | O1-C2-O3-H12 -1°; O1-C2-C4-C5 -4°; C2-C4-C5-O6 119°; C4-C5-C7-C8 -118°; C5-C7-C8-O9 102°; hydrogen bond O11-H···O6 1.99 Å | 1.64 |
| 5 | O1-C2-O3-H12 0°; O1-C2-C4-C5 -10°; C2-C4-C5-O6 102°; C4-C5-C7-C8 101°; C5-C7-C8-O9 -123°; hydrogen bond O11-H···O6 1.97 Å | 2.17 |